## Conformers, computed (gas phase, atoms numbered as in the SMILES, hydrogens last, from a machine-learned potential, ±0.4 kJ/mol)

### CN(C)COC(=O)[C@H](O)c1ccccc1

conformer,shape,ΔE (kJ/mol)
1,C1-N2-C4-O5 62°; N2-C4-O5-C6 97°; C4-O5-C6-O7 10°; O5-C6-C8-O9 -172°; C6-C8-O9-H25 -4°; hydrogen bond O9-H···O7 2.02 Å,0.0
2,C1-N2-C4-O5 65°; N2-C4-O5-C6 169°; C4-O5-C6-O7 5°; O5-C6-C8-O9 -172°; C6-C8-O9-H25 -5°; hydrogen bond O9-H···O7 2.02 Å,4.9
3,C1-N2-C4-O5 65°; N2-C4-O5-C6 159°; C4-O5-C6-O7 7°; O5-C6-C8-O9 -173°; C6-C8-O9-H25 -4°; hydrogen bond O9-H···O7 2.02 Å,4.9
4,C1-N2-C4-O5 66°; N2-C4-O5-C6 178°; C4-O5-C6-O7 0°; O5-C6-C8-O9 31°; C6-C8-O9-H25 -36°,17.0

### COC(=O)[C@H](O)C(=O)OCC#N

conformer,shape,ΔE (kJ/mol)
1,C1-O2-C3-O4 2°; O2-C3-C5-O6 178°; C3-C5-O6-H17 -5°; C3-C5-C7-O8 -114°; C5-C7-O9-C10 -175°; hydrogen bond O6-H···O4 2.05 Å,0.0
2,C1-O2-C3-O4 1°; O2-C3-C5-O6 179°; C3-C5-O6-H17 -7°; C3-C5-C7-O8 -121°; C5-C7-O9-C10 178°; hydrogen bond O6-H···O4 2.06 Å,2.9
3,C1-O2-C3-O4 0°; O2-C3-C5-O6 -177°; C3-C5-O6-H17 -14°; C3-C5-C7-O8 76°; C5-C7-O9-C10 177°; hydrogen bond O6-H···O4 2.08 Å,3.1
4,C1-O2-C3-O4 1°; O2-C3-C5-O6 -174°; C3-C5-O6-H17 -20°; C3-C5-C7-O8 75°; C5-C7-O9-C10 177°; hydrogen bond O6-H···O4 2.12 Å,4.9